**Bond dissociation enthalpies (computed, isolated molecules, 298.15 K, some bonds left out, from a machine-learned potential, ±1.8 kJ/mol)**

CC(C)NCC(=O)O:

{"bond": "C-N", "radicals_formed": "CC(C)[NH] + [CH2]C(=O)O", "bond_dissociation_enthalpy_kj_per_mol": 333.1}
{"bond": "C-H", "radicals_formed": "CC(C)N[CH]C(=O)O + hydrogen atom ([H])", "bond_dissociation_enthalpy_kj_per_mol": 333.6}
{"bond": "C-N", "radicals_formed": "isopropyl radical (C[CH]C) + [NH]CC(=O)O", "bond_dissociation_enthalpy_kj_per_mol": 348.4}
{"bond": "C-C", "radicals_formed": "methyl radical ([CH3]) + C[CH]NCC(=O)O", "bond_dissociation_enthalpy_kj_per_mol": 349.6}
{"bond": "C-C", "radicals_formed": "[CH2]NC(C)C + O=[C]O", "bond_dissociation_enthalpy_kj_per_mol": 356.6}
{"bond": "C-H", "radicals_formed": "C[C](C)NCC(=O)O + hydrogen atom ([H])", "bond_dissociation_enthalpy_kj_per_mol": 384.5}
{"bond": "N-H", "radicals_formed": "CC(C)[N]CC(=O)O + hydrogen atom ([H])", "bond_dissociation_enthalpy_kj_per_mol": 399.9}
{"bond": "C-H", "radicals_formed": "[CH2]C(C)NCC(=O)O + hydrogen atom ([H])", "bond_dissociation_enthalpy_kj_per_mol": 429.4}
{"bond": "C-O", "radicals_formed": "CC(C)NC[C]=O + hydroxyl radical ([OH])", "bond_dissociation_enthalpy_kj_per_mol": 455.5}

CCNCC(=O)O:

{"bond": "C-H", "radicals_formed": "CCN[CH]C(=O)O + hydrogen atom ([H])", "bond_dissociation_enthalpy_kj_per_mol": 329.9}
{"bond": "C-N", "radicals_formed": "CC[NH] + [CH2]C(=O)O", "bond_dissociation_enthalpy_kj_per_mol": 330.1}
{"bond": "C-C", "radicals_formed": "methyl radical ([CH3]) + [CH2]NCC(=O)O", "bond_dissociation_enthalpy_kj_per_mol": 347.0}
{"bond": "C-N", "radicals_formed": "ethyl radical ([CH2]C) + [NH]CC(=O)O", "bond_dissociation_enthalpy_kj_per_mol": 347.1}
{"bond": "C-C", "radicals_formed": "[CH2]NCC + O=[C]O", "bond_dissociation_enthalpy_kj_per_mol": 356.5}
{"bond": "C-H", "radicals_formed": "C[CH]NCC(=O)O + hydrogen atom ([H])", "bond_dissociation_enthalpy_kj_per_mol": 387.8}
{"bond": "N-H", "radicals_formed": "CC[N]CC(=O)O + hydrogen atom ([H])", "bond_dissociation_enthalpy_kj_per_mol": 401.6}
{"bond": "C-H", "radicals_formed": "[CH2]CNCC(=O)O + hydrogen atom ([H])", "bond_dissociation_enthalpy_kj_per_mol": 425.8}
{"bond": "C-O", "radicals_formed": "CCNC[C]=O + hydroxyl radical ([OH])", "bond_dissociation_enthalpy_kj_per_mol": 453.9}

COC(=O)NCC(=O)O:

{"bond": "C-H", "radicals_formed": "COC(=O)N[CH]C(=O)O + hydrogen atom ([H])", "bond_dissociation_enthalpy_kj_per_mol": 349.1}
{"bond": "C-C", "radicals_formed": "[CH2]NC(=O)OC + O=[C]O", "bond_dissociation_enthalpy_kj_per_mol": 360.0}
{"bond": "C-O", "radicals_formed": "methyl radical ([CH3]) + [O]C(=O)NCC(=O)O", "bond_dissociation_enthalpy_kj_per_mol": 369.0}
{"bond": "C-N", "radicals_formed": "COC([NH])=O + [CH2]C(=O)O", "bond_dissociation_enthalpy_kj_per_mol": 383.8}
{"bond": "C-H", "radicals_formed": "[CH2]OC(=O)NCC(=O)O + hydrogen atom ([H])", "bond_dissociation_enthalpy_kj_per_mol": 415.1}
{"bond": "C-O", "radicals_formed": "methoxy radical (C[O]) + O=[C]NCC(=O)O", "bond_dissociation_enthalpy_kj_per_mol": 417.6}
{"bond": "C-N", "radicals_formed": "CO[C]=O + [NH]CC(=O)O", "bond_dissociation_enthalpy_kj_per_mol": 424.9}
{"bond": "N-H", "radicals_formed": "COC(=O)[N]CC(=O)O + hydrogen atom ([H])", "bond_dissociation_enthalpy_kj_per_mol": 457.8}
{"bond": "C-O", "radicals_formed": "COC(=O)NC[C]=O + hydroxyl radical ([OH])", "bond_dissociation_enthalpy_kj_per_mol": 460.1}
{"bond": "O-H", "radicals_formed": "COC(=O)NCC([O])=O + hydrogen atom ([H])", "bond_dissociation_enthalpy_kj_per_mol": 464.7}

COCNCC(=O)O:

{"bond": "C-H", "radicals_formed": "COCN[CH]C(=O)O + hydrogen atom ([H])", "bond_dissociation_enthalpy_kj_per_mol": 335.4}
{"bond": "C-N", "radicals_formed": "COC[NH] + [CH2]C(=O)O", "bond_dissociation_enthalpy_kj_per_mol": 337.0}
{"bond": "C-O", "radicals_formed": "methoxy radical (C[O]) + [CH2]NCC(=O)O", "bond_dissociation_enthalpy_kj_per_mol": 347.3}
{"bond": "C-O", "radicals_formed": "methyl radical ([CH3]) + [O]CNCC(=O)O", "bond_dissociation_enthalpy_kj_per_mol": 351.0}
{"bond": "C-N", "radicals_formed": "[CH2]OC + [NH]CC(=O)O", "bond_dissociation_enthalpy_kj_per_mol": 353.7}
{"bond": "C-C", "radicals_formed": "[CH2]NCOC + O=[C]O", "bond_dissociation_enthalpy_kj_per_mol": 362.5}
{"bond": "C-H", "radicals_formed": "CO[CH]NCC(=O)O + hydrogen atom ([H])", "bond_dissociation_enthalpy_kj_per_mol": 394.2}
{"bond": "C-H", "radicals_formed": "[CH2]OCNCC(=O)O + hydrogen atom ([H])", "bond_dissociation_enthalpy_kj_per_mol": 401.9}
{"bond": "N-H", "radicals_formed": "COC[N]CC(=O)O + hydrogen atom ([H])", "bond_dissociation_enthalpy_kj_per_mol": 415.0}
{"bond": "C-O", "radicals_formed": "COCNC[C]=O + hydroxyl radical ([OH])", "bond_dissociation_enthalpy_kj_per_mol": 454.4}

CONCC(=O)O:

{"bond": "N-O", "radicals_formed": "methoxy radical (C[O]) + [NH]CC(=O)O", "bond_dissociation_enthalpy_kj_per_mol": 228.9}
{"bond": "C-N", "radicals_formed": "CO[NH] + [CH2]C(=O)O", "bond_dissociation_enthalpy_kj_per_mol": 268.7}
{"bond": "N-H", "radicals_formed": "CO[N]CC(=O)O + hydrogen atom ([H])", "bond_dissociation_enthalpy_kj_per_mol": 343.4}
{"bond": "C-H", "radicals_formed": "CON[CH]C(=O)O + hydrogen atom ([H])", "bond_dissociation_enthalpy_kj_per_mol": 352.9}
{"bond": "C-C", "radicals_formed": "[CH2]NOC + O=[C]O", "bond_dissociation_enthalpy_kj_per_mol": 365.6}
{"bond": "C-H", "radicals_formed": "[CH2]ONCC(=O)O + hydrogen atom ([H])", "bond_dissociation_enthalpy_kj_per_mol": 404.9}
{"bond": "C-O", "radicals_formed": "CONC[C]=O + hydroxyl radical ([OH])", "bond_dissociation_enthalpy_kj_per_mol": 458.0}
{"bond": "O-H", "radicals_formed": "CONCC([O])=O + hydrogen atom ([H])", "bond_dissociation_enthalpy_kj_per_mol": 462.1}

CSNCC(=O)O:

{"bond": "C-S", "radicals_formed": "methyl radical ([CH3]) + O=C(O)CN[S]", "bond_dissociation_enthalpy_kj_per_mol": 249.0}
{"bond": "C-N", "radicals_formed": "CS[NH] + [CH2]C(=O)O", "bond_dissociation_enthalpy_kj_per_mol": 255.7}
{"bond": "N-S", "radicals_formed": "C[S] + [NH]CC(=O)O", "bond_dissociation_enthalpy_kj_per_mol": 268.5}
{"bond": "C-H", "radicals_formed": "CSN[CH]C(=O)O + hydrogen atom ([H])", "bond_dissociation_enthalpy_kj_per_mol": 339.5}
{"bond": "N-H", "radicals_formed": "CS[N]CC(=O)O + hydrogen atom ([H])", "bond_dissociation_enthalpy_kj_per_mol": 344.4}
{"bond": "C-C", "radicals_formed": "[CH2]NSC + O=[C]O", "bond_dissociation_enthalpy_kj_per_mol": 358.2}
{"bond": "C-H", "radicals_formed": "[CH2]SNCC(=O)O + hydrogen atom ([H])", "bond_dissociation_enthalpy_kj_per_mol": 394.8}
{"bond": "C-O", "radicals_formed": "CSNC[C]=O + hydroxyl radical ([OH])", "bond_dissociation_enthalpy_kj_per_mol": 455.9}

NCNCC(=O)O:

{"bond": "C-N", "radicals_formed": "[NH]CN + [CH2]C(=O)O", "bond_dissociation_enthalpy_kj_per_mol": 329.2}
{"bond": "C-H", "radicals_formed": "NCN[CH]C(=O)O + hydrogen atom ([H])", "bond_dissociation_enthalpy_kj_per_mol": 330.2}
{"bond": "C-N", "radicals_formed": "[CH2]N + [NH]CC(=O)O", "bond_dissociation_enthalpy_kj_per_mol": 331.1}
{"bond": "C-N", "radicals_formed": "amino radical ([NH2]) + [CH2]NCC(=O)O", "bond_dissociation_enthalpy_kj_per_mol": 341.9}
{"bond": "C-C", "radicals_formed": "[CH2]NCN + O=[C]O", "bond_dissociation_enthalpy_kj_per_mol": 358.5}
{"bond": "C-H", "radicals_formed": "N[CH]NCC(=O)O + hydrogen atom ([H])", "bond_dissociation_enthalpy_kj_per_mol": 383.8}
{"bond": "N-H", "radicals_formed": "NC[N]CC(=O)O + hydrogen atom ([H])", "bond_dissociation_enthalpy_kj_per_mol": 399.4}
{"bond": "N-H", "radicals_formed": "[NH]CNCC(=O)O + hydrogen atom ([H])", "bond_dissociation_enthalpy_kj_per_mol": 424.9}
{"bond": "C-O", "radicals_formed": "NCNC[C]=O + hydroxyl radical ([OH])", "bond_dissociation_enthalpy_kj_per_mol": 454.9}

NNCC(=O)O:

{"bond": "C-N", "radicals_formed": "[NH]N + [CH2]C(=O)O", "bond_dissociation_enthalpy_kj_per_mol": 269.8}
{"bond": "N-N", "radicals_formed": "amino radical ([NH2]) + [NH]CC(=O)O", "bond_dissociation_enthalpy_kj_per_mol": 276.7}
{"bond": "N-H", "radicals_formed": "N[N]CC(=O)O + hydrogen atom ([H])", "bond_dissociation_enthalpy_kj_per_mol": 341.5}
{"bond": "C-H", "radicals_formed": "NN[CH]C(=O)O + hydrogen atom ([H])", "bond_dissociation_enthalpy_kj_per_mol": 346.5}
{"bond": "N-H", "radicals_formed": "[NH]NCC(=O)O + hydrogen atom ([H])", "bond_dissociation_enthalpy_kj_per_mol": 350.8}
{"bond": "C-C", "radicals_formed": "[CH2]NN + O=[C]O", "bond_dissociation_enthalpy_kj_per_mol": 362.5}
{"bond": "C-O", "radicals_formed": "NNC[C]=O + hydroxyl radical ([OH])", "bond_dissociation_enthalpy_kj_per_mol": 457.1}